# Computed conformers of O=C(Cl)CC(=O)C(=O)O (isolated molecules, atoms numbered as in the SMILES, hydrogens last, ±0.4 kJ/mol)

| conformer | shape | relative energy (kJ/mol) |
| --- | --- | --- |
| 1 | O1-C2-C4-C5 8°; C2-C4-C5-O6 -109°; C4-C5-C7-O8 6°; C5-C7-O9-H12 0°; hydrogen bond O9-H···O6 2.08 Å | 0.0 |
| 2 | O1-C2-C4-C5 -105°; C2-C4-C5-O6 9°; C4-C5-C7-O8 1°; C5-C7-O9-H12 0°; hydrogen bond O9-H···O6 2.06 Å | 2.3 |
| 3 | O1-C2-C4-C5 -5°; C2-C4-C5-O6 117°; C4-C5-C7-O8 -15°; C5-C7-O9-H12 180° | 6.7 |
| 4 | O1-C2-C4-C5 143°; C2-C4-C5-O6 132°; C4-C5-C7-O8 -7°; C5-C7-O9-H12 180° | 9.2 |
| 5 | O1-C2-C4-C5 -103°; C2-C4-C5-O6 7°; C4-C5-C7-O8 1°; C5-C7-O9-H12 180° | 10.6 |